## Bond strengths of O=C1C=C(S)C(=O)O1, calculated (isolated molecules, 298.15 K, ±1.9 kJ/mol)

bond	radicals formed	bond dissociation enthalpy (kJ/mol)
C-S	O=C1[C]=CC(=O)O1 + [SH]	409
C-H	O=C1[C]=C(S)C(=O)O1 + [H]	502
S-H	O=C1C=C([S])C(=O)O1 + [H]	372